Bond dissociation enthalpy by substituent (calculated, isolated molecules, 298.15 K, ±0.6 kcal/mol):

substituent,molecule,product,bond dissociation enthalpy (kcal/mol)
isopropyl,CC(C)c1ccc(Cc2ccccc2)cc1,CC(C)c1c[c]c(Cc2ccccc2)cc1 + [H],112.3
methylthio,CSc1ccc(Cc2ccccc2)cc1,CSc1c[c]c(Cc2ccccc2)cc1 + [H],112.4
acetamido,CC(=O)Nc1ccc(Cc2ccccc2)cc1,CC(=O)Nc1c[c]c(Cc2ccccc2)cc1 + [H],112.5
acetoxy,CC(=O)Oc1ccc(Cc2ccccc2)cc1,CC(=O)Oc1c[c]c(Cc2ccccc2)cc1 + [H],112.8
formyl,O=Cc1ccc(Cc2ccccc2)cc1,O=Cc1c[c]c(Cc2ccccc2)cc1 + [H],113.0
difluoromethyl,FC(F)c1ccc(Cc2ccccc2)cc1,FC(F)c1c[c]c(Cc2ccccc2)cc1 + [H],113.1
nitro,O=[N+]([O-])c1ccc(Cc2ccccc2)cc1,O=[N+]([O-])c1c[c]c(Cc2ccccc2)cc1 + [H],113.3
cyano,N#Cc1ccc(Cc2ccccc2)cc1,N#Cc1c[c]c(Cc2ccccc2)cc1 + [H],113.7

substituent,molecule,product,bond dissociation enthalpy (kcal/mol)
isopropyl,CC(=O)Nc1cccc(NC(=O)CC(C)C)c1,CC(=O)Nc1cc[c]c(NC(=O)CC(C)C)c1 + [H],113.7
tert-butyl,CC(=O)Nc1cccc(NC(=O)CC(C)(C)C)c1,CC(=O)Nc1cc[c]c(NC(=O)CC(C)(C)C)c1 + [H],113.7
trifluoromethyl,CC(=O)Nc1cccc(NC(=O)CC(F)(F)F)c1,CC(=O)Nc1cc[c]c(NC(=O)CC(F)(F)F)c1 + [H],114.0
chloro,CC(=O)Nc1cccc(NC(=O)CCl)c1,CC(=O)Nc1cc[c]c(NC(=O)CCl)c1 + [H],114.1
hydroxymethyl,CC(=O)Nc1cccc(NC(=O)CCO)c1,CC(=O)Nc1cc[c]c(NC(=O)CCO)c1 + [H],114.1
acetyl,CC(=O)CC(=O)Nc1cccc(NC(C)=O)c1,CC(=O)CC(=O)Nc1[c]ccc(NC(C)=O)c1 + [H],114.2
carbamoyl,CC(=O)Nc1cccc(NC(=O)CC(N)=O)c1,CC(=O)Nc1cc[c]c(NC(=O)CC(N)=O)c1 + [H],114.3
acetamido,CC(=O)NCC(=O)Nc1cccc(NC(C)=O)c1,CC(=O)NCC(=O)Nc1[c]ccc(NC(C)=O)c1 + [H],114.4

substituent,molecule,product,bond dissociation enthalpy (kcal/mol)
hydroxymethyl,CC(=O)Oc1cccc(NCCO)c1,CC(=O)Oc1cccc([N]CCO)c1 + [H],87.6
cyano,CC(=O)Oc1cccc(NCC#N)c1,CC(=O)Oc1cccc([N]CC#N)c1 + [H],89.1
ethynyl,C#CCNc1cccc(OC(C)=O)c1,C#CC[N]c1cccc(OC(C)=O)c1 + [H],89.3
aminomethyl,CC(=O)Oc1cccc(NCCN)c1,CC(=O)Oc1cccc([N]CCN)c1 + [H],89.6
amino,CC(=O)Oc1cccc(NCN)c1,CC(=O)Oc1cccc([N]CN)c1 + [H],90.1
phenyl,CC(=O)Oc1cccc(NCc2ccccc2)c1,CC(=O)Oc1cccc([N]Cc2ccccc2)c1 + [H],90.1
mercapto,CC(=O)Oc1cccc(NCS)c1,CC(=O)Oc1cccc([N]CS)c1 + [H],90.8
acetyl,CC(=O)CNc1cccc(OC(C)=O)c1,CC(=O)C[N]c1cccc(OC(C)=O)c1 + [H],91.2